Reaction enthalpies from bond strengths (calculated, isolated molecules, 298.15 K, bond dissociation enthalpies in kcal/mol, from a machine-learned potential, ±0.5 kcal/mol)

C=CCCO[SiH2]C + hydrogen chloride (Cl) -> C[SiH2]OCCCl + ethylene (C=C): ΔH 8.5 kcal/mol
  broken: C-C in C=CCCO[SiH2]C 101.2, Cl-H in hydrogen chloride (Cl) 103.0
  formed: C-Cl in C[SiH2]OCCCl 85.2, C-H in ethylene (C=C) 110.5